Calculated forces (±9 kJ/mol/nm), one bond to hydrogen stretched or pressed. Atoms in the order of the SMILES, hydrogens last

molecule	bond	relaxed length (nm)	length (nm)	force on H, away from its neighbour (kJ/mol/nm)	energy above the relaxed shape (kJ/mol)
CCC(=O)C(=O)CCCl	C7–H16	0.1091	0.0960	6109	35.1
O=C1[C@@H](B(O)O)CC[C@@H]1C(F)F	C7–H16	0.1092	0.1200	-2483	15.0
C[S@@](=O)[C@@H]1C(=O)OC[C@H]1c1ccc(F)cc1	C1–H17	0.1088	0.1197	-2620	15.9
CC#CCOC(=O)/C=C/SC	C4–H16	0.1089	0.0958	6156	35.2
CCCOC(=O)/C=C/C(F)F	C1–H12	0.1090	0.1308	-3780	50.6
O=C(/C=C\S)Cc1ccc(C(F)(F)F)cc1	C3–H17	0.1082	0.0952	6399	36.5